# Computed geometry (isolated molecules, Å, at the energy minimum)

## O=C(c1ncn[nH]1)[C@@]12O[C@@H]1C[C@@](Cl)([N+](=O)[O-])S2, C7H5ClN4O4S

Rotational constants (GHz): 0.780, 0.256, 0.241

22
C7H5ClN4O4S
O -1.14 1.56 1.48
C -0.17 1.13 0.90
C 0.92 2.03 0.47
N 2.06 1.67 -0.10
C 2.69 2.86 -0.26
N 2.01 3.92 0.17
N 0.88 3.36 0.63
C 0.01 -0.34 0.64
O 0.30 -1.10 1.81
C -0.95 -1.30 1.15
C -1.01 -2.56 0.31
C -0.48 -2.20 -1.07
Cl 0.16 -3.57 -1.95
N -1.62 -1.58 -1.91
O -2.50 -1.03 -1.26
O -1.54 -1.62 -3.12
S 0.78 -0.89 -0.89
H 3.66 2.96 -0.70
H 0.14 3.91 1.04
H -1.83 -0.96 1.69
H -0.35 -3.31 0.74
H -2.02 -2.96 0.24

## O=C(c1ncn[nH]1)[C@@]12O[C@@H]1C[C@](Cl)([N+](=O)[O-])S2, C7H5ClN4O4S

Rotational constants (GHz): 0.850, 0.246, 0.220

22
C7H5ClN4O4S
O -0.15 -1.75 1.98
C -0.06 -0.66 1.47
C -0.12 0.55 2.31
N 0.01 1.81 1.93
C -0.12 2.49 3.10
N -0.31 1.72 4.16
N -0.31 0.49 3.64
C 0.13 -0.53 -0.02
O 1.09 -1.44 -0.55
C -0.29 -1.65 -0.88
C -0.70 -1.18 -2.24
C -0.04 0.18 -2.44
Cl -0.89 1.17 -3.64
N 1.38 0.01 -3.04
O 2.15 0.94 -2.89
O 1.59 -1.01 -3.67
S 0.04 1.05 -0.86
H -0.06 3.56 3.17
H -0.42 -0.33 4.21
H -0.73 -2.53 -0.44
H -1.78 -1.04 -2.26
H -0.41 -1.86 -3.03